## Bond strengths of C=CC1(C)SC1C#N, calculated (gas phase, 298.15 K, machine-learned potential, ±0.5 kcal/mol)

bond,radicals formed,bond dissociation enthalpy (kcal/mol)
C-C,[CH]=C + C[C]1SC1C#N,101.5
C-C,C=C[C]1SC1C#N + [CH3],83.4
C-C,C=CC1(C)[CH]S1 + [C]#N,118.8
C-H,[CH]=CC1(C)SC1C#N + [H],112.4
C-H,C=[C]C1(C)SC1C#N + [H],106.5
C-H,[CH2]C1(C=C)SC1C#N + [H],98.6
C-H,C=CC1(C)S[C]1C#N + [H],94.8